Enthalpies of isomers of C5H11NOS, computed (gas phase, 298.15 K, from a machine-learned potential, ±1.5 kJ/mol)

| isomer | relative enthalpy (kJ/mol) |
| --- | --- |
| C[C@H]1N[C@@H](O)CCS1 | 0 |
| CS[C@H]1CO[C@H](C)N1 | 54 |